Computed conformers of CC(=O)NC/C=N\CF (gas phase, atoms numbered as in the SMILES, hydrogens last, ±0.004 eV)

conformer: shape, ΔE (eV)
1: C1-C2-N4-C5 -176°; C2-N4-C5-C6 72°; N4-C5-C6-N7 68°; C6-N7-C8-F9 3°, 0.000
2: C1-C2-N4-C5 177°; C2-N4-C5-C6 -76°; N4-C5-C6-N7 -67°; C6-N7-C8-F9 -4°, 0.000
3: C1-C2-N4-C5 180°; C2-N4-C5-C6 -78°; N4-C5-C6-N7 119°; C6-N7-C8-F9 -179°, 0.073
4: C1-C2-N4-C5 178°; C2-N4-C5-C6 -78°; N4-C5-C6-N7 -176°; C6-N7-C8-F9 177°, 0.082
5: C1-C2-N4-C5 179°; C2-N4-C5-C6 119°; N4-C5-C6-N7 -56°; C6-N7-C8-F9 -161°, 0.097